# Computed bond dissociation enthalpies (gas phase, 298.15 K, some bonds left out, ±2 kJ/mol)

## CN(C)C1CCCCC1CO

{"bond": "O-H", "radicals_formed": "CN(C)C1CCCCC1C[O] + [H] (hydrogen atom)", "bond_dissociation_enthalpy_kj_per_mol": 436.9}
{"bond": "C-H", "radicals_formed": "CN(C)C1C[CH]CCC1CO + [H] (hydrogen atom)", "bond_dissociation_enthalpy_kj_per_mol": 412.0}
{"bond": "C-H", "radicals_formed": "CN(C)C1CC[CH]CC1CO + [H] (hydrogen atom)", "bond_dissociation_enthalpy_kj_per_mol": 403.8}
{"bond": "C-H", "radicals_formed": "CN(C)C1CCCC[C]1CO + [H] (hydrogen atom)", "bond_dissociation_enthalpy_kj_per_mol": 403.2}
{"bond": "C-H", "radicals_formed": "CN(C)C1CCC[CH]C1CO + [H] (hydrogen atom)", "bond_dissociation_enthalpy_kj_per_mol": 403.1}
{"bond": "C-H", "radicals_formed": "CN(C)C1[CH]CCCC1CO + [H] (hydrogen atom)", "bond_dissociation_enthalpy_kj_per_mol": 402.9}
{"bond": "C-O", "radicals_formed": "[CH2]C1CCCCC1N(C)C + [OH] (hydroxyl radical)", "bond_dissociation_enthalpy_kj_per_mol": 397.6}
{"bond": "C-H", "radicals_formed": "[CH2]N(C)C1CCCCC1CO + [H] (hydrogen atom)", "bond_dissociation_enthalpy_kj_per_mol": 395.4}
{"bond": "C-H", "radicals_formed": "CN(C)[C]1CCCCC1CO + [H] (hydrogen atom)", "bond_dissociation_enthalpy_kj_per_mol": 384.5}
{"bond": "C-H", "radicals_formed": "CN(C)C1CCCCC1[CH]O + [H] (hydrogen atom)", "bond_dissociation_enthalpy_kj_per_mol": 377.6}
{"bond": "C-C", "radicals_formed": "CN(C)C1[CH]CCCC1 + [CH2]O", "bond_dissociation_enthalpy_kj_per_mol": 362.0}
{"bond": "C-N", "radicals_formed": "C[N]C + OCC1[CH]CCCC1", "bond_dissociation_enthalpy_kj_per_mol": 328.6}
{"bond": "C-N", "radicals_formed": "[CH3] (methyl radical) + C[N]C1CCCCC1CO", "bond_dissociation_enthalpy_kj_per_mol": 321.9}

## O=C(O)C1CCC(Cl)CC1

{"bond": "C-O", "radicals_formed": "O=[C]C1CCC(Cl)CC1 + [OH] (hydroxyl radical)", "bond_dissociation_enthalpy_kj_per_mol": 456.8}
{"bond": "O-H", "radicals_formed": "[O]C(=O)C1CCC(Cl)CC1 + [H] (hydrogen atom)", "bond_dissociation_enthalpy_kj_per_mol": 456.2}
{"bond": "C-H", "radicals_formed": "O=C(O)C1[CH]CC(Cl)CC1 + [H] (hydrogen atom)", "bond_dissociation_enthalpy_kj_per_mol": 417.1}
{"bond": "C-H", "radicals_formed": "O=C(O)C1C[CH]C(Cl)CC1 + [H] (hydrogen atom)", "bond_dissociation_enthalpy_kj_per_mol": 411.8}
{"bond": "C-H", "radicals_formed": "O=C(O)C1CC[C](Cl)CC1 + [H] (hydrogen atom)", "bond_dissociation_enthalpy_kj_per_mol": 404.8}
{"bond": "C-C", "radicals_formed": "O=[C]O + ClC1CC[CH]CC1", "bond_dissociation_enthalpy_kj_per_mol": 384.0}
{"bond": "C-H", "radicals_formed": "O=C(O)[C]1CCC(Cl)CC1 + [H] (hydrogen atom)", "bond_dissociation_enthalpy_kj_per_mol": 380.1}
{"bond": "C-Cl", "radicals_formed": "O=C(O)C1CC[CH]CC1 + [Cl] (chlorine atom)", "bond_dissociation_enthalpy_kj_per_mol": 360.1}

## COc1ccc(C2CCC=C2S)cc1

{"bond": "C-H", "radicals_formed": "COc1ccc(C2CC[C]=C2S)cc1 + [H] (hydrogen atom)", "bond_dissociation_enthalpy_kj_per_mol": 479.1}
{"bond": "C-H", "radicals_formed": "COc1c[c]c(C2CCC=C2S)cc1 + [H] (hydrogen atom)", "bond_dissociation_enthalpy_kj_per_mol": 471.0}
{"bond": "C-H", "radicals_formed": "COc1[c]cc(C2CCC=C2S)cc1 + [H] (hydrogen atom)", "bond_dissociation_enthalpy_kj_per_mol": 470.6}
{"bond": "C-O", "radicals_formed": "C[O] (methoxy radical) + SC1=CCCC1c1cc[c]cc1", "bond_dissociation_enthalpy_kj_per_mol": 426.4}
{"bond": "C-H", "radicals_formed": "[CH2]Oc1ccc(C2CCC=C2S)cc1 + [H] (hydrogen atom)", "bond_dissociation_enthalpy_kj_per_mol": 408.3}
{"bond": "C-H", "radicals_formed": "COc1ccc(C2[CH]CC=C2S)cc1 + [H] (hydrogen atom)", "bond_dissociation_enthalpy_kj_per_mol": 408.1}
{"bond": "C-S", "radicals_formed": "COc1ccc(C2[C]=CCC2)cc1 + [SH] (sulfanyl radical)", "bond_dissociation_enthalpy_kj_per_mol": 389.4}
{"bond": "C-C", "radicals_formed": "COc1cc[c]cc1 + SC1=CCC[CH]1", "bond_dissociation_enthalpy_kj_per_mol": 381.7}
{"bond": "C-H", "radicals_formed": "COc1ccc(C2C[CH]C=C2S)cc1 + [H] (hydrogen atom)", "bond_dissociation_enthalpy_kj_per_mol": 348.5}
{"bond": "C-H", "radicals_formed": "COc1ccc([C]2CCC=C2S)cc1 + [H] (hydrogen atom)", "bond_dissociation_enthalpy_kj_per_mol": 338.1}
{"bond": "S-H", "radicals_formed": "COc1ccc(C2CCC=C2[S])cc1 + [H] (hydrogen atom)", "bond_dissociation_enthalpy_kj_per_mol": 337.8}
{"bond": "C-O", "radicals_formed": "[CH3] (methyl radical) + [O]c1ccc(C2CCC=C2S)cc1", "bond_dissociation_enthalpy_kj_per_mol": 269.0}

## CC(F)CN

{"bond": "C-F", "radicals_formed": "C[CH]CN + [F] (fluorine atom)", "bond_dissociation_enthalpy_kj_per_mol": 486.3}
{"bond": "C-H", "radicals_formed": "[CH2]C(F)CN + [H] (hydrogen atom)", "bond_dissociation_enthalpy_kj_per_mol": 430.9}
{"bond": "N-H", "radicals_formed": "CC(F)C[NH] + [H] (hydrogen atom)", "bond_dissociation_enthalpy_kj_per_mol": 420.4}
{"bond": "C-H", "radicals_formed": "C[C](F)CN + [H] (hydrogen atom)", "bond_dissociation_enthalpy_kj_per_mol": 413.8}
{"bond": "C-C", "radicals_formed": "[CH3] (methyl radical) + NC[CH]F", "bond_dissociation_enthalpy_kj_per_mol": 388.4}
{"bond": "C-H", "radicals_formed": "CC(F)[CH]N + [H] (hydrogen atom)", "bond_dissociation_enthalpy_kj_per_mol": 383.8}
{"bond": "C-N", "radicals_formed": "[CH2]C(C)F + [NH2] (amino radical)", "bond_dissociation_enthalpy_kj_per_mol": 366.0}
{"bond": "C-C", "radicals_formed": "C[CH]F + [CH2]N", "bond_dissociation_enthalpy_kj_per_mol": 354.2}

## N#CC(CN)CCl

{"bond": "C-C", "radicals_formed": "[C]#N + NC[CH]CCl", "bond_dissociation_enthalpy_kj_per_mol": 492.9}
{"bond": "N-H", "radicals_formed": "N#CC(C[NH])CCl + [H] (hydrogen atom)", "bond_dissociation_enthalpy_kj_per_mol": 422.4}
{"bond": "C-H", "radicals_formed": "N#CC([CH]Cl)CN + [H] (hydrogen atom)", "bond_dissociation_enthalpy_kj_per_mol": 413.0}
{"bond": "C-H", "radicals_formed": "N#CC([CH]N)CCl + [H] (hydrogen atom)", "bond_dissociation_enthalpy_kj_per_mol": 388.9}
{"bond": "C-H", "radicals_formed": "N#C[C](CN)CCl + [H] (hydrogen atom)", "bond_dissociation_enthalpy_kj_per_mol": 385.2}
{"bond": "C-N", "radicals_formed": "[CH2]C(C#N)CCl + [NH2] (amino radical)", "bond_dissociation_enthalpy_kj_per_mol": 371.1}
{"bond": "C-Cl", "radicals_formed": "[CH2]C(C#N)CN + [Cl] (chlorine atom)", "bond_dissociation_enthalpy_kj_per_mol": 355.1}
{"bond": "C-C", "radicals_formed": "N#C[CH]CN + [CH2]Cl", "bond_dissociation_enthalpy_kj_per_mol": 336.1}
{"bond": "C-C", "radicals_formed": "N#C[CH]CCl + [CH2]N", "bond_dissociation_enthalpy_kj_per_mol": 323.1}

## O=C(C=CO)C[N+](=O)[O-]

{"bond": "C-O", "radicals_formed": "[CH]=CC(=O)C[N+](=O)[O-] + [OH] (hydroxyl radical)", "bond_dissociation_enthalpy_kj_per_mol": 501.0}
{"bond": "C-H", "radicals_formed": "O=C([C]=CO)C[N+](=O)[O-] + [H] (hydrogen atom)", "bond_dissociation_enthalpy_kj_per_mol": 491.6}
{"bond": "C-C", "radicals_formed": "O=[C]C[N+](=O)[O-] + [CH]=CO", "bond_dissociation_enthalpy_kj_per_mol": 456.7}
{"bond": "C-H", "radicals_formed": "O=C([CH][N+](=O)[O-])C=CO + [H] (hydrogen atom)", "bond_dissociation_enthalpy_kj_per_mol": 402.4}
{"bond": "O-H", "radicals_formed": "[O]C=CC(=O)C[N+](=O)[O-] + [H] (hydrogen atom)", "bond_dissociation_enthalpy_kj_per_mol": 399.7}
{"bond": "C-C", "radicals_formed": "O=[C]C=CO + [CH2][N+](=O)[O-]", "bond_dissociation_enthalpy_kj_per_mol": 351.9}
{"bond": "C-N", "radicals_formed": "[CH2]C(=O)C=CO + O=[N+][O-]", "bond_dissociation_enthalpy_kj_per_mol": 212.4}